## Conformers (calculated, isolated molecules, atoms numbered as in the SMILES, hydrogens last, ±0.1 kcal/mol)

### CC(C)(C)/C=C/C(=O)OCC=O

| conformer | shape | relative energy (kcal/mol) |
| --- | --- | --- |
| 1 | C1-C2-C5-C6 1°; C5-C6-C7-O8 1°; C6-C7-O9-C10 179°; C7-O9-C10-C11 70°; O9-C10-C11-O12 -179° | 0.00 |
| 2 | C1-C2-C5-C6 -123°; C5-C6-C7-O8 -1°; C6-C7-O9-C10 176°; C7-O9-C10-C11 -76°; O9-C10-C11-O12 -1° | 0.19 |
| 3 | C1-C2-C5-C6 -1°; C5-C6-C7-O8 180°; C6-C7-O9-C10 -178°; C7-O9-C10-C11 -69°; O9-C10-C11-O12 177° | 0.61 |
| 4 | C1-C2-C5-C6 -121°; C5-C6-C7-O8 177°; C6-C7-O9-C10 176°; C7-O9-C10-C11 -75°; O9-C10-C11-O12 -1° | 0.76 |
| 5 | C1-C2-C5-C6 0°; C5-C6-C7-O8 0°; C6-C7-O9-C10 -180°; C7-O9-C10-C11 -180°; O9-C10-C11-O12 0° | 1.68 |

### CC(C)(C)/C=C\C(=O)OCC=O

| conformer | shape | relative energy (kcal/mol) |
| --- | --- | --- |
| 1 | C1-C2-C5-C6 177°; C5-C6-C7-O8 5°; C6-C7-O9-C10 -179°; C7-O9-C10-C11 -68°; O9-C10-C11-O12 177° | 0.00 |
| 2 | C1-C2-C5-C6 -64°; C5-C6-C7-O8 7°; C6-C7-O9-C10 176°; C7-O9-C10-C11 -74°; O9-C10-C11-O12 -1° | 0.04 |
| 3 | C1-C2-C5-C6 56°; C5-C6-C7-O8 13°; C6-C7-O9-C10 176°; C7-O9-C10-C11 -73°; O9-C10-C11-O12 -1° | 0.05 |
| 4 | C1-C2-C5-C6 -179°; C5-C6-C7-O8 -2°; C6-C7-O9-C10 180°; C7-O9-C10-C11 174°; O9-C10-C11-O12 -1° | 1.74 |

### CC(C)(C)/C=C/C(=O)OCCC(=O)O

| conformer | shape | relative energy (kcal/mol) |
| --- | --- | --- |
| 1 | C1-C2-C5-C6 -122°; C5-C6-C7-O8 -2°; C6-C7-O9-C10 -179°; C7-O9-C10-C11 -80°; O9-C10-C11-C12 -174° | 0.00 |
| 2 | C1-C2-C5-C6 -122°; C5-C6-C7-O8 -2°; C6-C7-O9-C10 -180°; C7-O9-C10-C11 -82°; O9-C10-C11-C12 -69° | 0.03 |
| 3 | C1-C2-C5-C6 122°; C5-C6-C7-O8 -178°; C6-C7-O9-C10 179°; C7-O9-C10-C11 80°; O9-C10-C11-C12 174° | 0.60 |
| 4 | C1-C2-C5-C6 1°; C5-C6-C7-O8 179°; C6-C7-O9-C10 178°; C7-O9-C10-C11 -178°; O9-C10-C11-C12 68° | 0.72 |
| 5 | C1-C2-C5-C6 -121°; C5-C6-C7-O8 180°; C6-C7-O9-C10 180°; C7-O9-C10-C11 179°; O9-C10-C11-C12 180° | 1.22 |